Distorted molecules, calculated positions (Å) and forces (eV/Å, ±0.009). Atoms in the order of the SMILES, hydrogens last

**C#CCCC(=O)N(C)C**

Energy above the relaxed shape: 0.525 eV

atom  x (Å)   y (Å)   z (Å)   Fx (eV/Å)  Fy (eV/Å)  Fz (eV/Å)
C1    3.343   -2.791  -0.306  -0.013     0.007      0.010
C2    2.712   -1.898  0.203   0.025      0.231      0.050
C3    1.923   -0.816  0.790   1.920      2.691      0.228
C4    0.698   -0.503  -0.061  0.149      0.146      0.001
C5    -0.115  0.622   0.555   0.032      0.057      0.083
O6    0.241   1.155   1.597   -0.066     -0.028     -0.060
N7    -1.234  1.016   -0.115  -0.017     0.026      0.017
C8    -2.097  2.007   0.498   0.028      -0.027     -0.006
C9    -1.799  0.294   -1.233  0.013      -0.027     -0.012
H10   3.908   -3.575  -0.741  0.005      -0.017     -0.007
H11   1.609   -1.089  1.796   0.135      0.183      0.012
H12   2.657   0.256   0.915   -2.206     -3.241     -0.360
H13   0.078   -1.396  -0.162  0.028      -0.016     0.039
H14   1.007   -0.226  -1.070  -0.003     -0.008     0.006
H15   -2.468  2.685   -0.269  -0.001     0.015      -0.005
H16   -1.526  2.557   1.237   -0.004     0.003      0.000
H17   -2.951  1.534   0.989   -0.011     -0.004     0.002
H18   -1.030  -0.231  -1.790  -0.014     0.007      0.005
H19   -2.553  -0.429  -0.909  -0.004     0.004      -0.003
H20   -2.277  1.004   -1.907  0.001      0.001      -0.001

**C[S@](=O)c1cc(-c2ccccc2)no1**

Energy above the relaxed shape: 0.357 eV

atom  x (Å)   y (Å)   z (Å)   Fx (eV/Å)  Fy (eV/Å)  Fz (eV/Å)
C1    -0.931  1.854   -4.079  -0.355     0.811      0.843
S2    0.657   1.153   -3.697  0.499      -2.106     -2.205
O3    0.647   -0.273  -4.243  0.104      1.816      0.839
C4    0.441   1.001   -1.986  0.026      -0.595     -0.524
C5    0.453   -0.088  -1.223  0.171      -2.600     -0.148
C6    0.309   0.385   0.094   -0.057     1.832      -0.051
C7    0.226   -0.300  1.360   -0.303     -2.097     1.036
C8    0.505   -1.713  1.396   -0.548     1.865      0.888
C9    0.386   -2.412  2.593   0.119      0.375      -0.001
C10   -0.017  -1.728  3.755   0.068      -1.055     -0.175
C11   -0.331  -0.383  3.715   0.403      0.101      -0.409
C12   -0.215  0.344   2.535   0.630      -1.202     -0.827
N13   0.228   1.712   0.087   0.226      -0.200     -0.398
O14   0.349   2.078   -1.278  -0.479     1.933      1.522
H15   -1.004  2.067   -5.152  0.168      -0.112     0.385
H16   -1.702  1.158   -3.737  0.103      0.107      -0.203
H17   -0.964  2.786   -3.465  -0.216     -0.499     -0.622
H18   0.555   -1.110  -1.579  -0.098     0.393      0.127
H19   0.801   -2.187  0.496   0.274      -0.471     -0.569
H20   0.652   -3.466  2.615   -0.189     0.214      0.117
H21   -0.109  -2.293  4.686   0.059      0.296      -0.279
H22   -0.589  0.112   4.620   -0.335     0.327      0.476
H23   -0.420  1.379   2.470   -0.268     0.864      0.177

**NC(=O)[C@H]1O[C@H]1[C@@H]1CO1**

Energy above the relaxed shape: 0.261 eV

atom  x (Å)   y (Å)   z (Å)   Fx (eV/Å)  Fy (eV/Å)  Fz (eV/Å)
N1    -0.236  -2.149  0.842   -0.542     -0.043     -3.684
C2    0.678   -1.168  0.781   0.035      0.500      1.745
O3    1.252   -0.698  1.758   -0.076     -0.233     -0.391
C4    1.049   -0.670  -0.555  1.380      -0.486     -1.738
O5    0.135   -0.910  -1.669  0.496      0.312      0.374
C6    0.418   0.435   -1.254  -0.576     0.485      0.308
C7    -0.707  1.187   -0.633  -1.436     0.654      -1.608
C8    -0.627  1.815   0.661   0.534      -1.194     0.609
O9    -1.439  0.610   0.440   0.834      0.481      0.053
H10   -0.825  -2.257  -0.023  0.975      0.098      1.529
H11   -0.636  -2.404  1.689   -0.539     -0.272     1.606
H12   2.124   -0.853  -0.811  -1.061     0.072      0.324
H13   0.972   1.068   -1.962  0.012      -0.568     0.250
H14   -1.373  1.698   -1.371  0.602      -0.551     0.453
H15   0.281   1.637   1.233   -0.264     -0.006     0.128
H16   -1.207  2.667   0.898   -0.374     0.750      0.042

**C=CCC(=O)/N=C/c1ccco1**

Energy above the relaxed shape: 0.157 eV

atom  x (Å)   y (Å)   z (Å)   Fx (eV/Å)  Fy (eV/Å)  Fz (eV/Å)
C1    -0.183  -4.325  -1.629  -0.047     0.053      -0.066
C2    -0.158  -3.701  -0.454  -1.528     1.692      -2.982
C3    -0.714  -2.333  -0.234  -0.059     -0.004     -0.081
C4    0.255   -1.395  0.439   0.002      0.015      0.024
O5    1.294   -1.742  0.949   -0.010     -0.007     -0.010
N6    -0.224  -0.058  0.479   0.029      0.015      -0.007
C7    0.684   0.840   0.392   -0.031     -0.002     0.008
C8    0.359   2.240   0.466   -0.026     -0.002     0.010
C9    -0.810  2.925   0.639   0.035      -0.008     -0.008
C10   -0.464  4.305   0.627   -0.037     0.030      0.012
C11   0.883   4.355   0.450   -0.005     -0.029     -0.007
O12   1.403   3.112   0.348   -0.002     0.006      -0.007
H13   0.223   -5.319  -1.746  0.004      0.001      0.008
H14   -0.610  -3.857  -2.506  0.002      -0.015     -0.007
H15   0.253   -4.144  0.337   1.616      -1.752     3.111
H16   -1.049  -1.879  -1.168  -0.005     0.012      0.011
H17   -1.595  -2.364  0.415   0.014      0.007      -0.007
H18   1.737   0.586   0.259   0.017      -0.010     -0.002
H19   -1.781  2.480   0.755   -0.002     -0.002     -0.001
H20   -1.123  5.148   0.736   0.015      -0.018     -0.002
H21   1.583   5.165   0.376   0.019      0.019      0.002